Electron affinities of radicals, computed (gas phase, 298.15 K, ±1.9 kJ/mol)

radical	anion	electron affinity (kJ/mol)
[NH]N1CCN(Cl)CC1	[NH-]N1CCN(Cl)CC1	47.9
[CH2]C(=O)OC=CC=C	C=CC=COC([CH2-])=O	221.8
C#CC(CN)C[O]	C#CC(CN)C[O-]	229.4
[C]#CC(CN)CO	[C-]#CC(CN)CO	326.0